Electron affinities of radicals, calculated (gas phase, 298.15 K, ±2 kJ/mol)

radical: anion; electron affinity (kJ/mol)
CCC[C](C=O)C1CC1: CCC[C-](C=O)C1CC1; 157